## Geometry, computed (isolated molecules, Å, at the energy minimum)

24
C8H14FN
C 0.45 0.84 0.43
H 2.80 1.36 -0.84
C 1.00 2.10 -0.23
H -1.00 1.14 3.59
N 1.98 1.76 -1.27
C -1.41 -2.21 -1.05
C -1.00 -3.37 -1.56
H -1.31 1.84 1.29
H -1.19 0.47 -0.92
H 1.29 0.27 0.84
H 0.53 0.21 3.12
F 0.53 -2.07 0.29
C -0.46 1.22 1.55
H -0.05 -3.80 -1.26
C -0.27 -0.04 -0.60
C -0.64 -1.40 -0.06
C -0.30 0.84 2.82
H 2.29 2.60 -1.75
H 0.36 -0.16 -1.48
H 0.18 2.64 -0.71
H -1.22 -1.30 0.87
H -1.60 -3.90 -2.28
H 1.41 2.76 0.55
H -2.36 -1.79 -1.35

Structure: C=C[C@H](CN)C[C@H](F)C=C

24
C8H14FN
C 0.64 -0.15 0.19
H 3.41 0.01 2.05
H 0.69 -1.31 -1.64
C 0.27 2.32 -0.03
H 2.69 -0.70 -0.17
H -0.29 2.35 0.90
H -3.75 0.13 1.08
H -2.94 1.11 -0.27
H 0.40 3.25 -0.56
H 0.05 -2.18 -0.25
H -0.00 -0.04 1.06
H -1.38 0.07 -1.73
N 2.50 0.30 1.72
C 0.06 -1.21 -0.75
H -2.47 -1.85 0.41
C 0.76 1.18 -0.50
C -1.35 -0.89 -1.21
C -2.35 -0.90 -0.11
C -3.05 0.17 0.25
H 2.60 1.23 1.35
H 1.91 -1.60 1.13
F -1.71 -1.86 -2.15
H 1.31 1.18 -1.44
C 2.01 -0.61 0.69

Structure: C=C[C@H](CN)C[C@@H](F)C=C

14
C3H5NO5
H 1.49 0.08 -2.01
O -2.86 1.36 0.41
C -0.12 0.07 -0.04
O -2.72 -0.45 1.60
O 1.20 0.25 0.02
H 1.00 -1.98 -1.38
N -2.25 0.53 1.05
O 1.87 -1.71 -1.08
C -0.78 0.71 1.15
H -0.44 0.24 2.07
C 1.92 -0.34 -1.10
H -0.57 1.78 1.16
O -0.69 -0.53 -0.91
H 2.94 -0.02 -0.95

Structure: O=C(C[N+](=O)[O-])OCO

31
C10H17NO3
H -1.57 -0.45 -1.92
C -1.06 -2.24 -0.85
C -2.97 0.86 2.34
O -3.10 -0.60 0.18
H 3.89 3.09 -1.04
C 2.14 2.03 -0.46
O 1.28 2.72 -0.99
H 0.74 0.26 -2.45
H 4.22 1.80 0.14
N 1.91 0.75 -0.08
C -2.10 -0.72 0.85
H -3.91 0.32 2.41
H -0.34 -3.06 -0.94
C 0.64 0.09 -0.31
H -3.06 1.64 1.60
C -0.95 -1.66 0.55
C 0.57 -0.52 -1.71
C 0.41 -0.97 0.75
H 1.19 -1.73 0.67
H -0.81 -1.67 -2.91
H -2.69 1.27 3.31
H -2.06 -2.67 -0.99
H 2.68 0.21 0.29
O -1.90 -0.04 1.99
H 0.47 -0.53 1.74
H 1.37 -1.26 -1.81
H -0.12 0.87 -0.24
C -0.78 -1.20 -1.93
H -1.04 -2.46 1.29
C 3.51 2.57 -0.16
H 3.43 3.30 0.65

Structure: COC(=O)[C@H]1CCC[C@H](NC(C)=O)C1

31
C10H17NO3
H 2.44 1.80 3.82
H -0.73 -2.55 0.03
C 1.02 -1.45 0.62
O 0.47 -0.83 3.83
H 0.73 -3.05 -0.80
H 2.80 0.29 4.69
C -0.89 0.00 -1.08
C -2.53 1.22 -4.13
N 1.07 0.51 2.11
H -0.78 -1.76 -2.32
O -0.59 1.92 -2.52
C 0.29 -0.21 1.12
H -0.62 -0.53 1.63
C 1.11 0.12 3.41
H 1.98 -1.14 0.18
H 1.42 1.26 5.17
H -2.80 2.23 -3.84
C 0.19 -2.18 -0.43
C -0.06 0.72 -0.02
C -1.19 0.91 -2.24
H -1.68 1.26 -4.80
H -3.37 0.72 -4.60
C -0.16 -1.25 -1.59
H -1.84 -0.31 -0.65
H 1.24 -2.10 1.47
H 0.76 -0.93 -2.10
H 0.86 1.09 -0.49
O -2.22 0.44 -2.97
C 2.00 0.93 4.32
H 1.66 1.26 1.81
H -0.60 1.59 0.35

Structure: COC(=O)[C@H]1CCC[C@@H](NC(C)=O)C1

18
C5H8O4S
C -0.25 0.49 1.04
C -1.30 -0.15 -2.72
S -1.03 -0.98 -1.19
C 0.07 0.14 -0.34
H -0.35 -0.04 -3.24
H -1.75 0.82 -2.51
C 1.88 -0.14 2.28
H 0.59 1.59 2.72
H 1.85 -1.10 1.79
H 2.39 -0.10 3.24
O -2.27 -1.02 -0.48
O -0.49 1.41 -0.04
H 1.09 0.13 -0.70
H -1.16 0.09 1.46
O -0.27 -2.17 -1.43
C 0.84 0.84 1.98
O 2.14 0.97 1.42
H -1.98 -0.77 -3.29

Structure: CS(=O)(=O)[C@H]1O[C@@H]1[C@H]1CO1